# Isomers (calculated, gas phase, 298.15 K)

## C6H10NPS (±1.7 kJ/mol)

| isomer | relative enthalpy (kJ/mol) |
| --- | --- |
| Cc1cnc(P(C)C)s1 | 0.0 |
| Cc1csnc1P(C)C | 12.2 |
| CP(C)c1ccc(N)s1 | 13.7 |
| CP(C)c1ccc(S)[nH]1 | 16.0 |
| CP(C)c1csc(N)c1 | 22.2 |
| C=C[C@@H](SC#N)P(C)C | 107.4 |

## C7H10O3 (±0.8 kJ/mol)

| isomer | relative enthalpy (kJ/mol) |
| --- | --- |
| C=C[C@@H]1C[C@@H](OC)C(=O)O1 | 0.0 |
| C=C[C@@H]1C[C@H](OC)C(=O)O1 | 1.4 |

## C5H8BNO5 (±0.9 kJ/mol)

| isomer | relative enthalpy (kJ/mol) |
| --- | --- |
| O=C1NC(=O)[C@@H](B(O)O)[C@@H]1CO | 0.0 |
| O=C1NC(=O)[C@H](B(O)O)[C@@H]1CO | 2.8 |

## C7H7NO (±0.8 kJ/mol)

| isomer | relative enthalpy (kJ/mol) |
| --- | --- |
| C#C/C=C/C=N/C(C)=O | 0.0 |
| C#C/C=C\C=N\C(C)=O | 1.4 |
| C#C/C=C/C=N\C(C)=O | 7.9 |
| C#C/C=C\C=N/C(C)=O | 9.1 |

## C12H20N2O6S (±1.3 kJ/mol)

| isomer | relative enthalpy (kJ/mol) |
| --- | --- |
| COC(=O)OC/C(=N/O)[C@@H](O)[C@@H](NC(C)=O)[C@H]1CCSC1 | 0.0 |
| COC(=O)OC/C(=N/O)[C@@H](O)[C@@H](NC(C)=O)[C@@H]1CCSC1 | 1.9 |
| COC(=O)OC/C(=N/O)[C@@H](O)[C@H](NC(C)=O)[C@@H]1CCSC1 | 7.5 |

## C6H10O4S (±0.9 kJ/mol)

| isomer | relative enthalpy (kJ/mol) |
| --- | --- |
| CC(=O)/C=C/[C@@H](O)S(C)(=O)=O | 0.0 |
| CC(=O)/C=C\[C@@H](O)S(C)(=O)=O | 1.0 |

## C13H10N4O (±3 kJ/mol)

| isomer | relative enthalpy (kJ/mol) |
| --- | --- |
| O=C(Nc1cccc2ccccc12)c1nnc[nH]1 | 0.0 |
| O=C(Cc1ncn[nH]1)c1cc2ccccc2cn1 | 30.4 |
| c1cnnc(OCc2ccc3cncnc3c2)c1 | 162.5 |

## C18H27NS (±4 kJ/mol)

| isomer | relative enthalpy (kJ/mol) |
| --- | --- |
| CC[C@@]12CNCC[C@H]1c1ccccc1[C@H](C(C)(C)C)S2 | 0.0 |
| CN(c1ccc2c(c1)CCCS2)C1CCCCCCC1 | 68.2 |